Computed positions (Å), a molecule relaxed and distorted. Atoms in the order of the SMILES, hydrogens last

**COCOC(=O)OCc1cccs1**

2561 meV higher:
C1: at (1.122, -3.270, 0.512)
O2: at (0.256, -2.578, 1.474)
C3: at (-0.997, -2.559, 1.110)
O4: at (-1.256, -1.890, -0.063)
C5: at (-1.392, -0.602, -0.007)
O6: at (-1.495, 0.014, 1.096)
O7: at (-1.452, 0.040, -1.127)
C8: at (-1.468, 1.539, -1.141)
C9: at (-0.178, 2.137, -0.861)
C10: at (0.367, 2.582, 0.265)
C11: at (1.580, 2.988, 0.191)
C12: at (2.059, 3.037, -1.248)
S13: at (0.907, 2.390, -2.195)
H14: at (0.762, -4.409, 0.388)
H15: at (1.076, -2.878, -0.420)
H16: at (2.060, -3.327, 1.002)
H17: at (-1.611, -2.178, 1.936)
H18: at (-1.416, -3.608, 0.831)
H19: at (-2.248, 1.752, -0.301)
H20: at (-1.943, 1.674, -2.021)
H21: at (-0.166, 2.431, 1.304)
H22: at (2.319, 3.411, 0.956)
H23: at (2.973, 3.368, -1.562)

Relaxed:
C1: at (1.113, -3.321, 0.544)
O2: at (0.280, -2.620, 1.454)
C3: at (-1.045, -2.619, 1.079)
O4: at (-1.254, -1.859, -0.119)
C5: at (-1.397, -0.541, 0.070)
O6: at (-1.492, 0.020, 1.127)
O7: at (-1.441, 0.032, -1.133)
C8: at (-1.528, 1.474, -1.099)
C9: at (-0.197, 2.106, -0.888)
C10: at (0.366, 2.494, 0.298)
C11: at (1.670, 3.033, 0.135)
C12: at (2.071, 3.040, -1.172)
S13: at (0.872, 2.394, -2.203)
H14: at (0.766, -4.351, 0.421)
H15: at (1.132, -2.830, -0.429)
H16: at (2.109, -3.324, 0.971)
H17: at (-1.614, -2.182, 1.891)
H18: at (-1.394, -3.618, 0.815)
H19: at (-2.212, 1.770, -0.309)
H20: at (-1.948, 1.734, -2.067)
H21: at (-0.138, 2.376, 1.245)
H22: at (2.281, 3.398, 0.946)
H23: at (3.003, 3.393, -1.578)